## Deprotonation enthalpy by substituent (computed, gas phase, 298.15 K, from a machine-learned potential, ±0.5 kcal/mol)

| substituent | molecule | product | deprotonation enthalpy (kcal/mol) |
| --- | --- | --- | --- |
| methylsulfonyl | CS(=O)(=O)COC(=O)NCO | CS(=O)(=O)COC(=O)[N-]CO | 339.4 |
| trifluoromethyl | O=C(NCO)OCC(F)(F)F | O=C([N-]CO)OCC(F)(F)F | 345.5 |
| acetamido | CC(=O)NCOC(=O)NCO | CC(=O)NCOC(=O)[N-]CO | 346.2 |
| hydroxymethyl | O=C(NCO)OCCO | O=C([N-]CO)OCCO | 346.5 |
| fluoro | O=C(NCO)OCF | O=C([N-]CO)OCF | 346.8 |
| acetoxy | CC(=O)OCOC(=O)NCO | CC(=O)OCOC(=O)[N-]CO | 348.0 |
| methoxycarbonyl | COC(=O)COC(=O)NCO | COC(=O)COC(=O)[N-]CO | 349.5 |
| phenyl | O=C(NCO)OCc1ccccc1 | O=C([N-]CO)OCc1ccccc1 | 351.7 |
| aminomethyl | NCCOC(=O)NCO | NCCOC(=O)[N-]CO | 351.8 |
| vinyl | C=CCOC(=O)NCO | C=CCOC(=O)[N-]CO | 352.9 |
| tert-butyl | CC(C)(C)COC(=O)NCO | CC(C)(C)COC(=O)[N-]CO | 353.2 |
| H | COC(=O)NCO | COC(=O)[N-]CO | 353.8 |